Vibrations of O=[N+]([O-])OCCCF, C3H6FNO3 (computed, isolated molecules, harmonic)

Frequencies (harmonic, cm-1): 50, 81, 96, 166, 234, 380, 419, 511, 595, 675, 773, 792, 874, 889, 973, 999, 1079, 1127, 1136, 1250, 1278, 1315, 1331, 1397, 1414, 1438, 1475, 1490, 1524, 1702, 3060, 3070, 3098, 3112, 3128, 3161
Zero-point energy: 276 kJ/mol
Entropy at 298.15 K (vibrations below 60 cm^-1 counted as 60): 375.7 J/(mol K)
Rotational constants (GHz): 4.751, 1.048, 0.987